# Calculated bonds broken and formed (isolated molecules, 298.15 K, bond dissociation enthalpies in kcal/mol, ±0.6 kcal/mol)

CC(CC(=O)O)OC(=O)CC1CC1 + chlorine (ClCl) -> CC(CC(=O)O)OC(=O)CCl + chlorocyclopropane (ClC1CC1): ΔH -15.6 kcal/mol
  broken: C-C in CC(CC(=O)O)OC(=O)CC1CC1 94.7, Cl-Cl in chlorine (ClCl) 57.8
  formed: C-Cl in CC(CC(=O)O)OC(=O)CCl 76.4, C-Cl in chlorocyclopropane (ClC1CC1) 91.7